Bond strengths of CC(=O)OCNC(=O)C(CC=O)C(N)=O, calculated (isolated molecules, 298.15 K, ±3 kJ/mol)

bond: radicals formed | bond dissociation enthalpy (kJ/mol)
C-C: CC(=O)OCNC(=O)[CH]C(N)=O + [CH2]C=O | 317
C-O: CC([O])=O + [CH2]NC(=O)C(CC=O)C(N)=O | 351
C-C: [CH2]C(C(N)=O)C(=O)NCOC(C)=O + [CH]=O | 352
C-C: CC(=O)OCN[C]=O + NC(=O)[CH]CC=O | 352
C-C: CC(=O)OCNC(=O)[CH]CC=O + N[C]=O | 357
C-H: CC(=O)OCNC(=O)[C](CC=O)C(N)=O + [H] | 373
C-H: CC(=O)OCNC(=O)C(C[C]=O)C(N)=O + [H] | 383
C-H: CC(=O)OCNC(=O)C([CH]C=O)C(N)=O + [H] | 387
C-C: [CH3] + NC(=O)C(CC=O)C(=O)NCO[C]=O | 396
C-H: CC(=O)O[CH]NC(=O)C(CC=O)C(N)=O + [H] | 407
C-O: C[C]=O + NC(=O)C(CC=O)C(=O)NC[O] | 417
C-H: [CH2]C(=O)OCNC(=O)C(CC=O)C(N)=O + [H] | 417
C-N: [CH2]OC(C)=O + [NH]C(=O)C(CC=O)C(N)=O | 419
C-N: CC(=O)OC[NH] + NC(=O)C([C]=O)CC=O | 429
C-N: CC(=O)OCNC(=O)C([C]=O)CC=O + [NH2] | 439
N-H: CC(=O)OC[N]C(=O)C(CC=O)C(N)=O + [H] | 462
N-H: CC(=O)OCNC(=O)C(CC=O)C([NH])=O + [H] | 485